Reaction energies, calculated (gas phase, 298.15 K, from a machine-learned potential, ±3 kJ/mol)

reaction: ΔH (kJ/mol) | ΔG (kJ/mol)
CCCC(C)(C)SC ⇌ C=CCC(C)(C)SC + hydrogen, [H][H]: 124.1 | 87.8
C=CCC(C)(C)S(C)=O + water, O ⇌ C=CCC(C)(C)SC + hydrogen peroxide, OO: 218.7 | 212.6
CSC(C)(C)CCCO ⇌ C=CCC(C)(C)SC + water, O: 35.4 | -12.8
propene, C=CC + CSC(C)(C)C ⇌ C=CCC(C)(C)SC + methane, C: -9.7 | -1.1
C=CCC(C)(C)SCCl + hydrogen chloride, Cl ⇌ C=CCC(C)(C)SC + chlorine, ClCl: 111.9 | 108.0
CSC(C)(C)CC(C)Cl ⇌ C=CCC(C)(C)SC + hydrogen chloride, Cl: 67.6 | 20.7
CSC(C)(C)CC1CC=CCC1 ⇌ C=CCC(C)(C)SC + 1,3-butadiene, C=CC=C: 155.5 | 92.0
C=CCC(C)SC + ethane, CC ⇌ C=CCC(C)(C)SC + methane, C: -21.1 | -14.3
CC(C)(CC1CC=CCC1)[N+](=O)[O-] ⇌ C=CCC(C)(C)[N+](=O)[O-] + 1,3-butadiene, C=CC=C: 162.5 | 97.7
CC(C)(CC(Br)CBr)[N+](=O)[O-] ⇌ C=CCC(C)(C)[N+](=O)[O-] + bromine, BrBr: 111.7 | 61.1
C=CC(Cl)C(C)(C)[N+](=O)[O-] + hydrogen chloride, Cl ⇌ C=CCC(C)(C)[N+](=O)[O-] + chlorine, ClCl: 116.4 | 112.4
C=CCC(C)(C)N + 2 water, O ⇌ C=CCC(C)(C)[N+](=O)[O-] + 3 hydrogen, [H][H]: 429.3 | 414.3
C=CCC(C)(CCl)[N+](=O)[O-] + hydrogen chloride, Cl ⇌ C=CCC(C)(C)[N+](=O)[O-] + chlorine, ClCl: 109.3 | 107.0
CC(Cl)CC(C)(C)[N+](=O)[O-] ⇌ C=CCC(C)(C)[N+](=O)[O-] + hydrogen chloride, Cl: 65.7 | 18.0
C=CCC(C)[N+](=O)[O-] + ethane, CC ⇌ C=CCC(C)(C)[N+](=O)[O-] + methane, C: -23.6 | -17.7
CCCC(C)(C)[N+](=O)[O-] ⇌ C=CCC(C)(C)[N+](=O)[O-] + hydrogen, [H][H]: 126.3 | 89.9
CC(C)(CCCCl)c1ccccc1 ⇌ C=CCC(C)(C)c1ccccc1 + hydrogen chloride, Cl: 60.9 | 14.9
C=CCC(C)(C)c1cccc([N+](=O)[O-])c1 + water, O ⇌ C=CCC(C)(C)c1ccccc1 + nitric acid, O[N+](=O)[O-]: 130.6 | 123.8
propene, C=CC + tert-butylbenzene, CC(C)(C)c1ccccc1 ⇌ C=CCC(C)(C)c1ccccc1 + methane, C: -11.8 | -3.2
CCCC(C)(C)c1ccccc1 ⇌ C=CCC(C)(C)c1ccccc1 + hydrogen, [H][H]: 123.2 | 87.4
CC(C)(CC(Br)CBr)c1ccccc1 ⇌ C=CCC(C)(C)c1ccccc1 + bromine, BrBr: 118.7 | 66.9
C=CCC(C)c1ccccc1 + ethane, CC ⇌ C=CCC(C)(C)c1ccccc1 + methane, C: -15.6 | -8.6
C=CCC(C)(CCl)c1ccccc1 + hydrogen chloride, Cl ⇌ C=CCC(C)(C)c1ccccc1 + chlorine, ClCl: 118.7 | 116.2
CC(C)(CCCBr)c1ccccc1 ⇌ C=CCC(C)(C)c1ccccc1 + hydrogen bromide, Br: 70.1 | 23.5